Enthalpies of isomers (computed, gas phase, 298.15 K, from a machine-learned potential, ±1 kJ/mol):

C16H22N2O2S:

isomer,enthalpy above the lowest of these (kJ/mol)
NC(=O)c1nscc1C(=O)[C@@H]1CC[C@@H]2CCCC[C@@H]2CC1,4.5
NC(=O)c1nscc1C(=O)C1CC[C@H]2CCCC[C@@H]2CC1,0.0
NC(=O)c1nscc1C(=O)[C@H]1CC[C@@H]2CCCC[C@@H]2CC1,1.0

C6H12O5S:

isomer,enthalpy above the lowest of these (kJ/mol)
CO[C@H]1CCC[C@@H]1OS(=O)(=O)O,6.0
CO[C@H]1CCC[C@H]1OS(=O)(=O)O,0.0

C5H5BrO2:

isomer,enthalpy above the lowest of these (kJ/mol)
O=CCC(=O)/C=C/Br,0.0
O=CCC(=O)/C=C\Br,12.0

C15H13FOS:

isomer,enthalpy above the lowest of these (kJ/mol)
C=CO[C@H](/C=C\c1ccc(F)cc1)c1cccs1,6.0
C=CO[C@H](/C=C/c1ccc(F)cc1)c1cccs1,0.0